Reaction enthalpies from bond strengths, calculated (gas phase, 298.15 K, bond dissociation enthalpies in kJ/mol, machine-learned potential, ±3 kJ/mol):

COC(=O)c1ncc(OC(C)=O)cn1 + Cl → CC(=O)Cl + COC(=O)c1ncc(O)cn1
Broken: C-O in COC(=O)c1ncc(OC(C)=O)cn1 327.5, Cl-H in Cl 431.1
Formed: C-Cl in CC(=O)Cl 352.4, O-H in COC(=O)c1ncc(O)cn1 378.1
ΔH = 758.6 - 730.5 = 28.1 kJ/mol